**Geometry, computed (isolated molecules, Å, at the energy minimum)**

**CC(C)(C)CO[C@H]1CCC[C@](Cl)(S(C)(=O)=O)[C@@H]1Oc1ccccn1, C17H26ClNO4S**

Rotational constants (GHz): 0.299, 0.169, 0.134

50
C17H26ClNO4S
C -0.182 1.657 1.025
C -1.150 2.633 0.759
O 0.687 -0.699 -1.089
H 1.438 2.439 -3.232
C 1.499 3.180 1.029
H -1.065 0.365 -1.393
H 0.790 -1.088 -4.295
H -1.364 0.240 -4.419
O -2.201 -2.450 1.492
H -2.186 2.349 0.654
C 0.281 -0.684 1.252
C 0.925 -2.707 2.584
H 1.779 1.513 -1.762
H 1.515 -4.389 1.405
H 2.172 -2.362 0.136
C 0.025 -1.472 2.536
Cl 0.413 -0.426 3.938
C 1.280 -0.218 -3.856
C 0.817 -3.556 1.320
H -0.862 -1.084 -2.397
C -0.846 1.087 -3.965
C -2.653 -0.615 3.269
C 1.141 -2.724 0.086
C -0.334 -0.230 -1.954
H 0.686 -3.278 3.480
C 0.286 0.619 -3.055
H 2.091 -0.568 -3.219
H -2.535 0.167 2.527
H 0.289 2.451 -1.889
H -3.675 -0.989 3.285
H 1.286 -0.269 1.336
S -1.713 -2.025 2.775
H -0.183 -3.982 1.236
H 1.012 5.234 0.671
H 1.945 -2.332 2.687
N 1.102 1.905 1.162
C -0.723 3.939 0.634
H -1.435 4.726 0.428
O -0.652 0.388 1.146
H -1.578 1.677 -3.410
H -0.452 1.710 -4.769
H 2.561 3.352 1.141
H 1.052 -3.316 -0.825
C 0.992 1.827 -2.446
H 1.707 0.375 -4.666
O -1.702 -2.952 3.866
H -2.342 -0.294 4.256
C 0.226 -1.517 -0.029
C 0.636 4.227 0.767
H -0.801 -1.834 -0.211

**CC(C)(C)CO[C@H]1CCC[C@@](Cl)(S(C)(=O)=O)[C@H]1Oc1ccccn1, C17H26ClNO4S**

Rotational constants (GHz): 0.261, 0.178, 0.130

50
C17H26ClNO4S
H 1.857 -3.321 -0.679
H -1.551 1.349 -3.236
C 0.299 3.885 0.433
H 1.031 2.828 3.642
O 0.018 -1.573 -0.621
H 0.558 3.563 -0.576
H 0.416 -1.802 3.725
C 0.574 3.459 2.877
H -0.887 -3.706 -1.131
H 0.907 4.484 3.044
C 0.964 2.993 1.477
H -1.629 -3.638 -2.770
H 0.630 4.918 0.550
H 0.754 1.786 -2.433
H -0.782 -1.591 -3.077
C -0.247 0.809 -0.825
O -4.034 -2.479 -2.030
H 2.974 2.443 2.076
H -0.593 1.495 1.477
C -0.816 0.542 -3.257
C 0.490 1.551 1.324
H -0.403 0.512 -4.265
N 0.187 -1.629 1.690
O -3.024 -2.507 0.248
C -1.807 -3.720 -1.703
H 2.838 4.075 1.414
H -0.508 3.430 3.014
C 2.158 -3.579 1.445
C 0.766 -2.174 2.770
C 2.480 3.049 1.315
H 1.074 0.061 -2.318
H -2.336 -0.970 -3.654
O 0.837 1.011 0.053
C -2.032 -0.832 -1.538
H -0.788 3.868 0.536
H -1.371 -0.523 0.493
H 2.178 -3.547 3.610
H 2.926 -4.333 1.345
C -0.943 -0.523 -0.507
C 0.291 0.818 -2.244
S -2.886 -2.421 -1.175
H -2.383 -4.620 -1.493
C 1.573 -3.032 0.321
Cl -3.333 0.372 -1.309
H 2.776 2.672 0.336
C 0.587 -2.057 0.513
H 0.958 0.924 2.084
C 1.747 -3.145 2.706
H -0.984 1.610 -0.709
C -1.511 -0.786 -2.967

**CS(=O)(=O)c1nc2ccc(C(=O)O)cc2[nH]1, C9H8N2O4S**

Rotational constants (GHz): 1.589, 0.211, 0.194

24
C9H8N2O4S
C -0.135 -2.281 1.594
H -4.417 -2.837 1.857
H -1.163 1.454 -1.406
H 2.158 3.606 -0.286
C 2.654 3.189 -1.158
C 0.730 -0.547 0.219
O 2.128 1.811 -3.292
H 3.405 2.456 -0.879
N 1.638 0.280 -0.421
C 0.885 1.094 -1.108
H 1.970 -1.899 1.355
C -2.562 -2.689 1.827
S 1.462 2.386 -2.169
O -2.427 -3.615 2.586
C -0.587 -0.185 -0.122
H 3.086 3.975 -1.775
C -1.449 -1.905 1.240
O -3.777 -2.261 1.422
O 0.321 3.235 -2.356
N -0.452 0.884 -0.979
C -1.702 -0.850 0.375
H -0.017 -3.114 2.271
C 0.963 -1.614 1.093
H -2.712 -0.575 0.112

**C=CC[SiH2]c1ccc([N+](=O)[O-])cc1, C9H11NO2Si**

Rotational constants (GHz): 1.526, 0.342, 0.304

24
C9H11NO2Si
H -0.090 2.914 -0.452
C -1.839 -0.413 0.158
C 0.391 -1.971 0.762
H 3.402 1.763 0.193
C 1.817 2.211 -1.121
C -0.790 -2.096 1.475
H 2.436 2.079 -2.001
O 0.148 -3.734 2.800
H -1.967 1.414 -2.297
H 1.362 -0.940 -0.829
C 2.361 2.028 0.083
C -0.667 -0.249 -0.591
H 0.284 3.317 -2.126
H -2.811 -1.471 1.776
N -0.855 -3.075 2.570
O -1.907 -3.169 3.184
H -2.712 0.183 -0.072
H 0.093 0.456 -3.128
C 0.378 2.540 -1.365
C -1.913 -1.335 1.195
Si -0.582 1.034 -1.947
H 1.238 -2.588 1.018
C 0.442 -1.044 -0.270
H 1.778 2.144 0.987

**[SiH3]C/C=C/Cl, C3H7ClSi**

Rotational constants (GHz): 11.438, 1.004, 0.968

12
C3H7ClSi
C -0.344 -1.204 -1.561
H -0.267 -0.494 -2.371
H 2.101 0.973 0.341
Si 0.893 1.045 1.183
H 0.740 2.417 1.707
H 1.039 0.109 2.316
C -0.616 0.561 0.171
H -0.598 -1.640 0.457
Cl -0.204 -2.850 -2.067
H -1.504 0.702 0.793
C -0.532 -0.859 -0.291
H -0.708 1.239 -0.679

**[SiH3]C/C=C\Cl, C3H7ClSi**

Rotational constants (GHz): 5.999, 1.515, 1.340

12
C3H7ClSi
H 1.997 0.444 1.463
C -0.331 -0.621 -1.860
Si 0.654 1.016 1.236
C -0.505 -0.339 0.637
Cl -1.495 0.607 -2.216
H 0.086 -1.086 -2.737
H -0.590 -1.092 1.422
H 0.760 -1.733 -0.527
H -1.493 0.095 0.479
H 0.157 1.589 2.503
C 0.009 -0.957 -0.617
H 0.750 2.077 0.217